# Calculated enthalpies of isomers (gas phase, 298.15 K)

## C12H19NOS2 (±3 kJ/mol)

isomer: relative enthalpy (kJ/mol)
CC(C)(CCO)[C@H]1CC[C@@H]1Sc1ccns1: 0
C=CN1C[C@]2(C(C)(C)C)[C@H](C(=O)S)C[C@@H]2S1: 38

## C15H33N4OPSi (±1.3 kJ/mol)

CN(CC(=O)[C@H]1NCC[C@]2([Si](C)(C)C)CC[C@H]12)[P@](C)CNN: 0
CN(CC(=O)[C@H]1NCC[C@]2([Si](C)(C)C)CC[C@@H]12)[P@@](C)CNN: 54
CN(CC(=O)[C@H]1NCC[C@@]2([Si](C)(C)C)CC[C@H]12)[P@](C)CNN: 43
CN(CC(=O)[C@H]1NCC[C@]2([Si](C)(C)C)CC[C@H]12)[P@@](C)CNN: 4

## C14H20N6O2 (±1.3 kJ/mol)

O=C(Nc1cncnn1)[C@]12CNCCC[C@H]1N[C@@H]1CCO[C@@H]12: 12
O=C(Nc1cncnn1)[C@]12CNCCC[C@@H]1N[C@H]1CCO[C@H]12: 4
O=C(Nc1cncnn1)[C@]12CNCCC[C@H]1N[C@H]1CCO[C@H]12: 0
O=C(Nc1cncnn1)[C@]12CNCCC[C@H]1N[C@@H]1CCO[C@H]12: 57

## C10H20FNOS (±1 kJ/mol)

CSCO[C@]1(F)CC[C@@H](C(C)(C)C)N1: 0
CSCO[C@]1(F)CC[C@H](C(C)(C)C)N1: 0

## C4H12OSi (±1.2 kJ/mol)

CC(C)CO[SiH3]: 12
COCCC[SiH3]: 154
OCCCC[SiH3]: 118
C[Si](C)(C)CO: 7
CO[SiH2]C(C)C: 0
CC[C@H](O)C[SiH3]: 99
CC[SiH2]COC: 144

## C11H10BrNO2 (±1 kJ/mol)

O=[N+]([O-])c1ccc(/C(=C\Br)C2CC2)cc1: 5
O=[N+]([O-])c1ccc(/C(=C/Br)C2CC2)cc1: 0

## C14H16N2O4S2 (±1.3 kJ/mol)

C=C(C(=O)CO)[C@]1(C)S[C@H]1OC(=O)c1nc2c(s1)CCCN2: 13
C=C(C(=O)CO)[C@]1(C)S[C@@H]1OC(=O)c1nc2c(s1)CCCN2: 0

## C7H12O3 (±0.8 kJ/mol)

CO[C@H]1CCC[C@@H]1C(=O)O: 0
CO[C@H]1CCC[C@H]1C(=O)O: 3